**Geometry (computed, isolated molecules, Å, at the energy minimum)**

27
C11H13NOS
O -0.871 -0.409 -1.070
C 1.287 -0.114 3.330
H 0.509 2.836 -4.281
H 3.075 0.271 2.203
C 2.061 -0.107 2.167
C -0.336 2.170 -4.189
H -2.566 1.171 -2.107
C -0.698 1.675 -3.008
C -0.327 -1.562 -0.385
H -2.373 0.574 -3.767
H -0.140 1.929 -2.115
C -1.861 0.742 -2.825
N 1.826 0.312 4.543
C -1.414 -0.587 -2.270
H 2.154 -0.573 0.084
H 2.584 0.968 4.457
H -0.619 -0.644 4.166
H -1.535 -1.484 2.041
C -0.523 -1.098 2.072
C 0.242 -1.088 0.908
H 1.147 0.617 5.219
S -1.567 -2.012 -3.047
C -0.013 -0.621 3.270
H -0.877 1.920 -5.092
C 1.541 -0.588 0.976
H -1.130 -2.285 -0.246
H 0.425 -2.011 -1.033
SMILES: C=CCC(=S)OCc1ccc(N)cc1

22
C9H10O2S
H 2.080 3.480 0.296
C -1.140 2.330 -0.357
H 0.885 1.912 -1.137
C -1.479 0.911 0.022
O 0.956 -2.129 -1.042
C 1.954 -2.651 -0.286
H -1.581 3.004 0.372
H 0.489 3.975 1.097
H -1.456 -1.704 -1.820
S -2.099 0.472 1.464
H 2.156 -3.167 1.814
C -0.101 -1.917 -0.204
H 2.866 -2.878 -0.806
C 1.008 3.369 0.366
H -0.427 -2.223 1.916
H -1.578 2.523 -1.340
O -1.172 0.101 -0.991
C 1.563 -2.780 1.005
C 0.349 2.519 -0.418
C -1.311 -1.327 -0.813
C 0.218 -2.297 1.059
H -2.183 -1.525 -0.196
SMILES: C=CCC(=S)OCc1ccco1

22
C6H11BO3S
H 0.105 -2.332 -2.098
H 0.185 2.788 0.567
H -0.245 1.206 2.334
H -1.490 -2.327 -1.333
H 1.248 0.666 3.100
C 1.454 1.176 1.048
H -1.942 0.283 -3.815
H -0.291 -1.209 2.828
H 1.719 2.635 -0.453
H 0.133 0.852 -1.248
O -1.799 -0.547 -3.355
H 1.158 -1.467 1.839
C -0.596 -1.732 -1.518
C 0.657 0.614 2.183
H 2.376 0.661 0.800
S -2.170 -0.557 0.678
O 0.094 -1.513 -0.267
C 0.265 -0.854 1.963
C 1.101 2.256 0.348
B -0.956 -0.400 -2.299
O -0.404 0.812 -2.046
C -0.602 -1.010 0.745
SMILES: C=CCCC(=S)OCB(O)O

19
C7H9NOS
C 1.059 1.254 -2.952
C -0.942 -1.480 0.197
N 0.786 2.028 -3.764
H -0.122 2.613 1.701
H -1.718 -1.217 -0.522
H 0.622 1.126 2.511
C 0.396 -1.143 -0.388
O 0.255 -0.237 -1.366
C -1.152 -0.709 1.513
H 2.042 -0.521 -2.380
C -0.143 1.546 1.871
H -0.980 -2.549 0.393
H -1.830 1.220 0.679
S 1.819 -1.728 0.141
C -1.080 0.773 1.324
H -2.129 -0.991 1.909
H -0.396 -1.028 2.231
C 1.454 0.281 -1.934
H 2.057 0.759 -1.163
SMILES: C=CCCC(=S)OCC#N

26
C9H14O2S
C 1.150 -2.095 1.076
O -0.448 1.926 -0.805
H 2.526 -0.931 2.229
C -1.559 1.750 -0.359
H -3.284 2.942 0.096
H 0.500 -2.266 1.937
H -2.866 0.177 0.288
H 1.968 1.213 -0.560
H -2.023 -1.537 -1.383
H -3.079 0.683 -1.373
C -2.268 2.793 0.462
C -2.323 0.464 -0.613
C -1.444 -0.662 -1.091
O -0.599 -1.005 0.014
S 0.438 -2.907 -1.484
H 3.704 -1.248 0.013
H 3.465 0.643 -1.486
C 2.902 -0.533 0.166
H -1.716 3.727 0.436
C 2.774 0.499 -0.667
H -2.344 2.442 1.492
H -0.817 -0.359 -1.927
H 1.806 -2.954 0.958
C 1.965 -0.810 1.300
C 0.288 -1.986 -0.149
H 1.286 0.031 1.429
SMILES: C=CCCC(=S)OCCC(C)=O